Distorted molecules: calculated positions (Å) and forces (kcal/mol/Å, ±0.2); atoms in the order of the SMILES, hydrogens last

CP(C)C(=S)CC1CC1

Energy above the relaxed shape: 143.0 kcal/mol

22
positions, forces
C 1.076 -1.929 -2.271 9.1 1.4 -54.1
P 1.107 -0.435 -1.065 -17.2 -92.7 -18.3
C 0.688 0.828 -2.260 -137.8 -29.2 -4.6
C -0.587 -1.041 -0.179 107.0 212.8 -21.0
S -0.992 -2.429 0.137 -47.0 -152.0 23.6
C -1.070 0.257 0.632 66.8 14.4 -181.9
C -0.014 0.831 1.519 -147.9 -20.9 -146.2
C -0.689 1.490 2.569 -4.0 122.1 88.9
C 0.127 0.337 2.728 -17.0 -151.5 157.9
H 0.129 -2.005 -2.977 34.7 3.5 44.3
H 1.432 -2.926 -1.966 -21.5 7.9 19.7
H 1.880 -1.814 -3.037 -6.8 18.3 7.1
H 0.395 1.640 -1.635 -9.3 23.4 7.3
H 1.450 1.185 -2.849 38.7 5.8 -39.2
H -0.486 0.521 -2.911 88.3 22.4 36.4
H -1.409 1.046 -0.525 16.8 -43.4 89.7
H -1.855 -0.269 0.924 -97.3 -11.5 66.0
H 0.657 1.374 1.123 113.7 76.4 -74.3
H -1.720 1.647 2.765 -21.3 -26.2 -8.3
H -0.239 2.404 2.963 7.3 -1.6 -8.6
H -0.435 -0.573 2.977 2.4 3.3 -8.5
H 1.036 0.217 3.201 42.2 17.3 24.2

Bond to hydrogen, length, relaxed length, force on H away from its neighbour:
C1–H10 1.184 1.090 -54.4
C1–H11 1.102 1.086 -8.6
C1–H12 1.116 1.090 -7.9
C3–H13 1.066 1.088 24.7
C3–H14 1.027 1.089 53.2
C3–H15 1.377 1.089 -97.5
C6–H16 1.441 1.095 -99.7
C6–H17 0.989 1.090 102.8
C7–H18 0.950 1.082 155.0
C8–H19 1.061 1.079 15.3
C8–H20 1.092 1.079 -1.4
C9–H21 1.098 1.082 -5.9
C9–H22 1.032 1.079 46.3

COP(=O)(C[C@H](O)CBr)OC

Energy above the relaxed shape: 105.5 kcal/mol

23
positions, forces
C 0.665 -2.687 1.168 -100.9 -36.4 -44.3
O -0.681 -2.203 0.465 52.4 29.5 20.0
P -0.896 -0.548 0.223 65.2 -259.3 -327.4
O -2.146 -0.501 -0.446 -68.9 26.0 -39.9
C 0.678 0.040 -0.736 -36.6 -67.5 -12.3
C 0.396 1.303 -1.415 29.2 97.7 154.8
O -0.639 1.355 -2.151 -134.9 -19.8 -125.7
C 1.481 1.934 -2.149 81.4 7.8 3.7
Br 3.030 2.289 -0.879 -13.2 -0.2 -8.5
O -0.642 0.103 1.365 3.2 181.0 393.6
C -1.885 0.050 2.412 36.6 111.8 -33.1
H 1.464 -2.506 0.514 22.6 -3.4 -26.9
H 0.791 -2.043 1.983 1.0 3.2 40.3
H 0.389 -3.822 1.278 23.7 57.0 8.3
H 0.882 -0.673 -1.543 -8.2 -9.1 -0.9
H 1.572 -0.034 -0.158 7.7 12.9 19.7
H 0.100 2.118 -0.547 33.2 -32.9 -19.5
H -1.421 0.817 -1.923 18.5 2.4 8.4
H 2.007 1.293 -2.829 -3.6 -12.0 -13.2
H 1.369 2.897 -2.609 -18.2 5.4 1.4
H -2.096 -0.873 2.799 -2.2 -58.1 7.1
H -2.703 0.559 1.867 10.4 -19.7 4.3
H -1.555 0.767 3.185 1.7 -16.2 -9.8

Bond to hydrogen, length, relaxed length, force on H away from its neighbour:
C1–H12 1.048 1.089 33.4
C1–H13 1.046 1.087 33.5
C1–H14 1.173 1.084 -59.9
C5–H15 1.096 1.093 5.1
C5–H16 1.067 1.090 16.2
C6–H17 1.227 1.095 -43.7
O7–H18 0.976 0.970 -14.2
C8–H19 1.072 1.086 13.8
C8–H20 1.073 1.085 6.1
C11–H21 1.023 1.089 55.6
C11–H22 1.107 1.087 -18.9
C11–H23 1.105 1.084 -16.9

OCC[C@H](O)/C=C/[C@@H]1CO1

Energy above the relaxed shape: 9.6 kcal/mol

22
positions, forces
O -2.629 -0.131 -2.965 -25.6 7.0 -38.5
C -1.581 -0.970 -2.670 -8.2 -27.2 -9.8
C -0.558 -0.289 -1.860 67.5 15.1 5.5
C -0.889 -0.126 -0.370 -29.6 31.8 -51.3
O -2.152 0.652 -0.368 22.1 -12.8 13.6
C 0.164 0.595 0.343 13.1 21.8 25.7
C 0.761 0.094 1.432 29.3 26.5 -1.2
C 1.854 0.814 2.207 -43.6 -3.4 -51.1
C 2.869 0.081 2.907 31.8 -23.0 -6.5
O 1.780 0.647 3.589 -4.7 5.9 30.9
H -2.943 0.291 -2.188 -5.5 9.8 26.3
H -1.175 -1.257 -3.653 0.5 -2.6 10.5
H -1.943 -1.891 -2.154 7.1 7.6 -6.1
H 0.383 -0.914 -1.893 -17.3 12.6 1.4
H -0.259 0.709 -2.355 -14.6 -30.5 21.0
H -1.090 -1.087 0.043 -1.3 -18.4 11.3
H -2.349 0.788 0.563 -4.7 2.9 -2.0
H 0.393 1.634 0.032 -3.9 -17.8 0.0
H 0.543 -0.888 1.773 -6.6 -17.0 6.8
H 2.051 1.805 1.824 3.4 6.0 4.9
H 3.852 0.532 3.053 -7.3 0.1 3.5
H 2.880 -1.006 2.809 -2.1 5.8 5.0

Bond to hydrogen, length, relaxed length, force on H away from its neighbour:
O1–H11 0.938 0.961 28.0
C2–H12 1.102 1.089 -8.5
C2–H13 1.116 1.097 -11.4
C3–H14 1.130 1.090 -21.4
C3–H15 1.153 1.092 -39.2
C4–H16 1.065 1.096 21.2
O5–H17 0.961 0.960 -0.6
C6–H18 1.108 1.086 -17.5
C7–H19 1.062 1.085 19.3
C8–H20 1.081 1.084 4.4
C9–H21 1.091 1.082 -6.1
C9–H22 1.091 1.083 -6.2